## Enthalpies of homolysis (computed, isolated molecules, 298.15 K, from a machine-learned potential, ±0.6 kcal/mol)

### CCc1ncc(C(C)(F)CCN(C)C)nc1N

{"bond": "C-H", "radicals_formed": "CCc1n[c]c(C(C)(F)CCN(C)C)nc1N + [H] (hydrogen atom)", "enthalpy_of_homolysis_kcal_per_mol": 109.5}
{"bond": "C-H", "radicals_formed": "[CH2]C(F)(CCN(C)C)c1cnc(CC)c(N)n1 + [H] (hydrogen atom)", "enthalpy_of_homolysis_kcal_per_mol": 103.2}
{"bond": "C-N", "radicals_formed": "CCc1[c]nc(C(C)(F)CCN(C)C)cn1 + [NH2] (amino radical)", "enthalpy_of_homolysis_kcal_per_mol": 102.4}
{"bond": "C-F", "radicals_formed": "CCc1ncc([C](C)CCN(C)C)nc1N + [F] (fluorine atom)", "enthalpy_of_homolysis_kcal_per_mol": 102.0}
{"bond": "C-H", "radicals_formed": "[CH2]Cc1ncc(C(C)(F)CCN(C)C)nc1N + [H] (hydrogen atom)", "enthalpy_of_homolysis_kcal_per_mol": 101.8}
{"bond": "C-H", "radicals_formed": "CCc1ncc(C(C)(F)[CH]CN(C)C)nc1N + [H] (hydrogen atom)", "enthalpy_of_homolysis_kcal_per_mol": 99.1}
{"bond": "C-C", "radicals_formed": "CCc1nc[c]nc1N + C[C](F)CCN(C)C", "enthalpy_of_homolysis_kcal_per_mol": 98.5}
{"bond": "C-C", "radicals_formed": "[CH2]C (ethyl radical) + CN(C)CCC(C)(F)c1cn[c]c(N)n1", "enthalpy_of_homolysis_kcal_per_mol": 98.1}
{"bond": "N-H", "radicals_formed": "CCc1ncc(C(C)(F)CCN(C)C)nc1[NH] + [H] (hydrogen atom)", "enthalpy_of_homolysis_kcal_per_mol": 93.2}
{"bond": "C-H", "radicals_formed": "[CH2]N(C)CCC(C)(F)c1cnc(CC)c(N)n1 + [H] (hydrogen atom)", "enthalpy_of_homolysis_kcal_per_mol": 91.4}
{"bond": "C-H", "radicals_formed": "CCc1ncc(C(C)(F)C[CH]N(C)C)nc1N + [H] (hydrogen atom)", "enthalpy_of_homolysis_kcal_per_mol": 89.4}
{"bond": "C-H", "radicals_formed": "C[CH]c1ncc(C(C)(F)CCN(C)C)nc1N + [H] (hydrogen atom)", "enthalpy_of_homolysis_kcal_per_mol": 84.9}
{"bond": "C-C", "radicals_formed": "[CH2]C(C)(F)c1cnc(CC)c(N)n1 + [CH2]N(C)C", "enthalpy_of_homolysis_kcal_per_mol": 81.9}
{"bond": "C-C", "radicals_formed": "CCc1ncc([C](F)CCN(C)C)nc1N + [CH3] (methyl radical)", "enthalpy_of_homolysis_kcal_per_mol": 79.1}
{"bond": "C-N", "radicals_formed": "[CH2]CC(C)(F)c1cnc(CC)c(N)n1 + C[N]C", "enthalpy_of_homolysis_kcal_per_mol": 78.1}
{"bond": "C-C", "radicals_formed": "CCc1ncc([C](C)F)nc1N + [CH2]CN(C)C", "enthalpy_of_homolysis_kcal_per_mol": 77.5}
{"bond": "C-N", "radicals_formed": "CCc1ncc(C(C)(F)CC[N]C)nc1N + [CH3] (methyl radical)", "enthalpy_of_homolysis_kcal_per_mol": 76.7}
{"bond": "C-C", "radicals_formed": "[CH3] (methyl radical) + [CH2]c1ncc(C(C)(F)CCN(C)C)nc1N", "enthalpy_of_homolysis_kcal_per_mol": 76.1}

### O=[N+]([O-])Nc1ccc(CO)cc1

{"bond": "C-H", "radicals_formed": "O=[N+]([O-])Nc1[c]cc(CO)cc1 + [H] (hydrogen atom)", "enthalpy_of_homolysis_kcal_per_mol": 113.4}
{"bond": "C-H", "radicals_formed": "O=[N+]([O-])Nc1c[c]c(CO)cc1 + [H] (hydrogen atom)", "enthalpy_of_homolysis_kcal_per_mol": 113.3}
{"bond": "O-H", "radicals_formed": "[O]Cc1ccc(N[N+](=O)[O-])cc1 + [H] (hydrogen atom)", "enthalpy_of_homolysis_kcal_per_mol": 105.2}
{"bond": "C-N", "radicals_formed": "[NH][N+](=O)[O-] + OCc1cc[c]cc1", "enthalpy_of_homolysis_kcal_per_mol": 102.6}
{"bond": "C-C", "radicals_formed": "O=[N+]([O-])Nc1cc[c]cc1 + [CH2]O", "enthalpy_of_homolysis_kcal_per_mol": 99.8}
{"bond": "N-H", "radicals_formed": "O=[N+]([O-])[N]c1ccc(CO)cc1 + [H] (hydrogen atom)", "enthalpy_of_homolysis_kcal_per_mol": 87.4}
{"bond": "C-H", "radicals_formed": "O=[N+]([O-])Nc1ccc([CH]O)cc1 + [H] (hydrogen atom)", "enthalpy_of_homolysis_kcal_per_mol": 82.4}
{"bond": "C-O", "radicals_formed": "[CH2]c1ccc(N[N+](=O)[O-])cc1 + [OH] (hydroxyl radical)", "enthalpy_of_homolysis_kcal_per_mol": 80.9}
{"bond": "N-N", "radicals_formed": "O=[N+][O-] + [NH]c1ccc(CO)cc1", "enthalpy_of_homolysis_kcal_per_mol": 34.4}

### CCc1cc2cccc(OC)c2[nH]1

{"bond": "C-H", "radicals_formed": "CCc1[c]c2cccc(OC)c2[nH]1 + [H] (hydrogen atom)", "enthalpy_of_homolysis_kcal_per_mol": 119.8}
{"bond": "C-H", "radicals_formed": "CCc1cc2[c]ccc(OC)c2[nH]1 + [H] (hydrogen atom)", "enthalpy_of_homolysis_kcal_per_mol": 113.8}
{"bond": "C-H", "radicals_formed": "CCc1cc2cc[c]c(OC)c2[nH]1 + [H] (hydrogen atom)", "enthalpy_of_homolysis_kcal_per_mol": 113.1}
{"bond": "C-H", "radicals_formed": "CCc1cc2c[c]cc(OC)c2[nH]1 + [H] (hydrogen atom)", "enthalpy_of_homolysis_kcal_per_mol": 112.7}
{"bond": "C-C", "radicals_formed": "[CH2]C (ethyl radical) + COc1cccc2c[c][nH]c12", "enthalpy_of_homolysis_kcal_per_mol": 110.0}
{"bond": "C-O", "radicals_formed": "CCc1cc2ccc[c]c2[nH]1 + C[O] (methoxy radical)", "enthalpy_of_homolysis_kcal_per_mol": 102.4}
{"bond": "C-H", "radicals_formed": "[CH2]Cc1cc2cccc(OC)c2[nH]1 + [H] (hydrogen atom)", "enthalpy_of_homolysis_kcal_per_mol": 101.3}
{"bond": "C-H", "radicals_formed": "[CH2]Oc1cccc2cc(CC)[nH]c12 + [H] (hydrogen atom)", "enthalpy_of_homolysis_kcal_per_mol": 97.7}
{"bond": "N-H", "radicals_formed": "CCC1=Cc2cccc(OC)c2[N]1 + [H] (hydrogen atom)", "enthalpy_of_homolysis_kcal_per_mol": 93.4}
{"bond": "C-H", "radicals_formed": "C[CH]c1cc2cccc(OC)c2[nH]1 + [H] (hydrogen atom)", "enthalpy_of_homolysis_kcal_per_mol": 85.2}
{"bond": "C-C", "radicals_formed": "[CH3] (methyl radical) + [CH2]c1cc2cccc(OC)c2[nH]1", "enthalpy_of_homolysis_kcal_per_mol": 74.9}
{"bond": "C-O", "radicals_formed": "CCc1cc2cccc([O])c2[nH]1 + [CH3] (methyl radical)", "enthalpy_of_homolysis_kcal_per_mol": 57.4}